Reaction enthalpies from bond strengths (calculated, gas phase, 298.15 K, bond dissociation enthalpies in kJ/mol, ±2 kJ/mol)

COc1ccc(O)cn1 + hydrogen ([H][H]) → 3-hydroxypyridine (Oc1cccnc1) + methanol (CO); broken C-O in COc1ccc(O)cn1 434, H-H in hydrogen ([H][H]) 435; formed C-H in 3-hydroxypyridine (Oc1cccnc1) 454, O-H in methanol (CO) 438; ΔH 869 - 892 = -23 kJ/mol

COc1ccc(OC(C)=O)cn1 + chlorine (ClCl) → CC(=O)Oc1ccc(OCCl)nc1 + hydrogen chloride (Cl); broken C-H in COc1ccc(OC(C)=O)cn1 412, Cl-Cl in chlorine (ClCl) 242; formed C-Cl in CC(=O)Oc1ccc(OCCl)nc1 345, H-Cl in hydrogen chloride (Cl) 431; ΔH 654 - 776 = -122 kJ/mol

COc1ccc(S(C)(=O)=O)cn1 + chloromethane (CCl) → dimethyl ether (COC) + CS(=O)(=O)c1ccc(Cl)nc1; broken O-C in COc1ccc(S(C)(=O)=O)cn1 445, C-Cl in chloromethane (CCl) 350; formed O-C in dimethyl ether (COC) 349, C-Cl in CS(=O)(=O)c1ccc(Cl)nc1 388; ΔH 795 - 737 = 58 kJ/mol

COc1ccc([N+](=O)[O-])nc1 + hydrogen fluoride (F) → COc1ccc(F)nc1 + O=[NH+][O-]; broken C-N in COc1ccc([N+](=O)[O-])nc1 284, F-H in hydrogen fluoride (F) 570; formed C-F in COc1ccc(F)nc1 528, N-H in O=[NH+][O-] 294; ΔH 854 - 822 = 32 kJ/mol

CS(=O)(=O)c1ccc(Br)nc1 + chloromethane (CCl) → bromomethane (CBr) + CS(=O)(=O)c1ccc(Cl)nc1; broken Br-C in CS(=O)(=O)c1ccc(Br)nc1 324, C-Cl in chloromethane (CCl) 350; formed Br-C in bromomethane (CBr) 294, C-Cl in CS(=O)(=O)c1ccc(Cl)nc1 388; ΔH 674 - 682 = -8 kJ/mol